Computed effects of one substituent (gas phase, 298.15 K, machine-learned potential, ±1.8 kJ/mol)

Bond dissociation enthalpy:

substituent: molecule; product; bond dissociation enthalpy (kJ/mol)
tert-butyl: CC(C)(C)CC(O)Br; CC(C)(C)C[CH]Br + [OH]; 397.5
chloro: OC(Br)CCl; [OH] + ClC[CH]Br; 400.5
methylsulfonyl: CS(=O)(=O)CC(O)Br; CS(=O)(=O)C[CH]Br + [OH]; 403.0
trifluoromethoxy: OC(Br)COC(F)(F)F; [OH] + FC(F)(F)OC[CH]Br; 404.3
H: CC(O)Br; C[CH]Br + [OH]; 404.6
4-cyanophenyl: N#Cc1ccc(CC(O)Br)cc1; N#Cc1ccc(C[CH]Br)cc1 + [OH]; 406.0
vinyl: C=CCC(O)Br; C=CC[CH]Br + [OH]; 410.1
acetyl: CC(=O)CC(O)Br; CC(=O)C[CH]Br + [OH]; 415.2

hydroxy: C#Cc1cccc(NC(=O)CO)c1; C#Cc1cccc([N]C(=O)CO)c1 + [H]; 405.4
ethyl: C#Cc1cccc(NC(=O)CCC)c1; C#Cc1cccc([N]C(=O)CCC)c1 + [H]; 406.3
tert-butyl: C#Cc1cccc(NC(=O)CC(C)(C)C)c1; C#Cc1cccc([N]C(=O)CC(C)(C)C)c1 + [H]; 408.3
methylsulfonyl: C#Cc1cccc(NC(=O)CS(C)(=O)=O)c1; C#Cc1cccc([N]C(=O)CS(C)(=O)=O)c1 + [H]; 412.5
carbamoyl: C#Cc1cccc(NC(=O)CC(N)=O)c1; C#Cc1cccc([N]C(=O)CC(N)=O)c1 + [H]; 413.9
chloro: C#Cc1cccc(NC(=O)CCl)c1; C#Cc1cccc([N]C(=O)CCl)c1 + [H]; 415.2
acetyl: C#Cc1cccc(NC(=O)CC(C)=O)c1; C#Cc1cccc([N]C(=O)CC(C)=O)c1 + [H]; 416.7
acetamido: C#Cc1cccc(NC(=O)CNC(C)=O)c1; C#Cc1cccc([N]C(=O)CNC(C)=O)c1 + [H]; 424.2

Proton affinity:

substituent: molecule; product; proton affinity (kJ/mol)
mercapto: CCC(N)CS; CCC([NH3+])CS; 928.7
ethyl: CCCC(N)CC; CCCC([NH3+])CC; 939.1
formyl: CCC(N)CC=O; CCC([NH3+])CC=O; 940.5
isopropyl: CCC(N)CC(C)C; CCC([NH3+])CC(C)C; 940.8
carboxy: CCC(N)CC(=O)O; CCC([NH3+])CC(=O)O; 945.4
phenyl: CCC(N)Cc1ccccc1; CCC([NH3+])Cc1ccccc1; 949.2
benzyl: CCC(N)CCc1ccccc1; CCC([NH3+])CCc1ccccc1; 965.7
aminomethyl: CCC(N)CCN; CCC([NH3+])CCN; 990.9